# Bonds broken and formed (computed, gas phase, 298.15 K, bond dissociation enthalpies in kJ/mol, ±3 kJ/mol)

CC(=O)OC(CC(C)(C)C)C(C)(C)C + S (hydrogen sulfide) → CC(C)(C)S + CC(=O)OCCC(C)(C)C
Broken: C-C in CC(=O)OC(CC(C)(C)C)C(C)(C)C 352.8, S-H in S (hydrogen sulfide) 380.5
Formed: C-S in CC(C)(C)S 305.4, C-H in CC(=O)OCCC(C)(C)C 404.3
ΔH = 733.3 - 709.7 = 23.6 kJ/mol